Vibrations of C1CC[C@@H]2C[C@@H]3CNCNC[C@@H]3CCC[C@H]2C1, C15H28N2 (computed, isolated molecules, harmonic)

Frequencies (harmonic, cm-1): 64, 81, 89, 123, 161, 188, 202, 215, 235, 256, 272, 323, 339, 361, 375, 388, 400, 436, 466, 470, 494, 508, 541, 554, 586, 665, 752, 766, 779, 792, 827, 849, 863, 873, 879, 888, 920, 939, 946, 954, 956, 984, 1001, 1016, 1047, 1063, 1069, 1074, 1076, 1086, 1108, 1110, 1127, 1140, 1148, 1158, 1170, 1189, 1194, 1206, 1226, 1234, 1246, 1272, 1278, 1286, 1289, 1301, 1310, 1313, 1327, 1335, 1339, 1348, 1357, 1371, 1377, 1378, 1387, 1388, 1391, 1395, 1399, 1403, 1412, 1413, 1424, 1436, 1468, 1480, 1485, 1487, 1489, 1494, 1494, 1506, 1510, 1513, 1515, 1519, 1521, 2938, 2964, 2976, 2986, 3002, 3002, 3003, 3011, 3012, 3015, 3019, 3023, 3029, 3031, 3048, 3057, 3057, 3059, 3060, 3063, 3070, 3071, 3071, 3076, 3092, 3097, 3528, 3553
Zero-point energy: 1111 kJ/mol
Entropy at 298.15 K (vibrations below 60 cm^-1 counted as 60): 506.0 J/(mol K)
Rotational constants (GHz): 0.898, 0.279, 0.240